Bond dissociation enthalpy by substituent, calculated (gas phase, 298.15 K, ±0.6 kcal/mol):

substituent: molecule, product, bond dissociation enthalpy (kcal/mol)
4-(trifluoromethyl)phenyl: C#CCC(N)c1ccc(C(F)(F)F)cc1, C#CC[CH]c1ccc(C(F)(F)F)cc1 + [NH2], 76.8
formyl: C#CCC(N)C=O, C#CC[CH]C=O + [NH2], 78.5
cyano: C#CCC(N)C#N, C#CC[CH]C#N + [NH2], 79.5
silyl: C#CCC(N)[SiH3], C#CC[CH][SiH3] + [NH2], 81.5
methoxycarbonyl: C#CCC(N)C(=O)OC, C#CC[CH]C(=O)OC + [NH2], 81.9
mercapto: C#CCC(N)S, C#CC[CH]S + [NH2], 83.4
H: C#CCCN, C#CC[CH2] + [NH2], 87.2
methoxy: C#CCC(N)OC, C#CC[CH]OC + [NH2], 88.7
2-hydroxyethyl: C#CCC(N)CCO, C#CC[CH]CCO + [NH2], 88.7
benzyl: C#CCC(N)Cc1ccccc1, C#CC[CH]Cc1ccccc1 + [NH2], 88.7
carboxymethyl: C#CCC(N)CC(=O)O, C#CC[CH]CC(=O)O + [NH2], 88.9
methoxymethyl: C#CCC(N)COC, C#CC[CH]COC + [NH2], 89.2
propargyl: C#CCC(N)CC#C, C#CC[CH]CC#C + [NH2], 89.7
hydroxymethyl: C#CCC(N)CO, C#CC[CH]CO + [NH2], 90.3
fluoro: C#CCC(N)F, C#CC[CH]F + [NH2], 96.8

dimethylamino: CN(C)c1ccc2ccc(N)nc2c1, CN(C)c1c[c]c2ccc(N)nc2c1 + [H], 112.3
isopropyl: CC(C)c1ccc2ccc(N)nc2c1, CC(C)c1c[c]c2ccc(N)nc2c1 + [H], 112.4
aminomethyl: NCc1ccc2ccc(N)nc2c1, NCc1c[c]c2ccc(N)nc2c1 + [H], 112.4
cyclopropyl: Nc1ccc2ccc(C3CC3)cc2n1, Nc1ccc2[c]cc(C3CC3)cc2n1 + [H], 112.4
ethyl: CCc1ccc2ccc(N)nc2c1, CCc1c[c]c2ccc(N)nc2c1 + [H], 112.5
benzyl: Nc1ccc2ccc(Cc3ccccc3)cc2n1, Nc1ccc2[c]cc(Cc3ccccc3)cc2n1 + [H], 112.5
hydroxymethyl: Nc1ccc2ccc(CO)cc2n1, Nc1ccc2[c]cc(CO)cc2n1 + [H], 112.5
methylthio: CSc1ccc2ccc(N)nc2c1, CSc1c[c]c2ccc(N)nc2c1 + [H], 112.6
acetamido: CC(=O)Nc1ccc2ccc(N)nc2c1, CC(=O)Nc1c[c]c2ccc(N)nc2c1 + [H], 112.7
formyl: Nc1ccc2ccc(C=O)cc2n1, Nc1ccc2[c]cc(C=O)cc2n1 + [H], 112.7
carbamoyl: NC(=O)c1ccc2ccc(N)nc2c1, NC(=O)c1c[c]c2ccc(N)nc2c1 + [H], 112.8
ethynyl: C#Cc1ccc2ccc(N)nc2c1, C#Cc1c[c]c2ccc(N)nc2c1 + [H], 112.8
hydroxy: Nc1ccc2ccc(O)cc2n1, Nc1ccc2[c]cc(O)cc2n1 + [H], 112.8
methoxycarbonyl: COC(=O)c1ccc2ccc(N)nc2c1, COC(=O)c1c[c]c2ccc(N)nc2c1 + [H], 112.9
carboxy: Nc1ccc2ccc(C(=O)O)cc2n1, Nc1ccc2[c]cc(C(=O)O)cc2n1 + [H], 113.0
acetoxy: CC(=O)Oc1ccc2ccc(N)nc2c1, CC(=O)Oc1c[c]c2ccc(N)nc2c1 + [H], 113.0
fluoro: Nc1ccc2ccc(F)cc2n1, Nc1ccc2[c]cc(F)cc2n1 + [H], 113.1
trifluoromethyl: Nc1ccc2ccc(C(F)(F)F)cc2n1, Nc1ccc2[c]cc(C(F)(F)F)cc2n1 + [H], 113.2
cyano: N#Cc1ccc2ccc(N)nc2c1, N#Cc1c[c]c2ccc(N)nc2c1 + [H], 113.2
nitro: Nc1ccc2ccc([N+](=O)[O-])cc2n1, Nc1ccc2[c]cc([N+](=O)[O-])cc2n1 + [H], 113.3

mercapto: Cc1ccc(C(O)(C#N)CS)cc1, Cc1ccc(C(O)(C#N)[CH]S)cc1 + [H], 97.0
tert-butyl: Cc1ccc(C(O)(C#N)CC(C)(C)C)cc1, Cc1ccc(C(O)(C#N)[CH]C(C)(C)C)cc1 + [H], 99.8
acetoxy: CC(=O)OCC(O)(C#N)c1ccc(C)cc1, CC(=O)O[CH]C(O)(C#N)c1ccc(C)cc1 + [H], 100.3
cyclobutyl: Cc1ccc(C(O)(C#N)CC2CCC2)cc1, Cc1ccc(C(O)(C#N)[CH]C2CCC2)cc1 + [H], 100.3
nitro: Cc1ccc(C(O)(C#N)C[N+](=O)[O-])cc1, Cc1ccc(C(O)(C#N)[CH][N+](=O)[O-])cc1 + [H], 100.9
H: Cc1ccc(C(C)(O)C#N)cc1, [CH2]C(O)(C#N)c1ccc(C)cc1 + [H], 104.4